# Isomers, calculated (gas phase, 298.15 K, ±0.03 eV)

## C8H10ClFS

isomer,ΔH relative to the lowest isomer listed (eV)
FC[C@H](Cl)CCc1cccs1,0.000
FCCC[C@H](Cl)c1cccs1,0.062

## C14H14OS

isomer,ΔH relative to the lowest isomer listed (eV)
CCOc1ccc(Sc2ccccc2)cc1,0.000
CS[C@H](Oc1ccccc1)c1ccccc1,0.054
COc1ccc(/C=C/Cc2cccs2)cc1,0.713
C=C[C@H](Oc1ccccc1)S/C=C\C#CC,2.787